Isomers (calculated, isolated molecules, 298.15 K)

C7H14BO2P (±0.5 kcal/mol)

| isomer | ΔH relative to the lowest isomer listed (kcal/mol) |
| --- | --- |
| CP(C)[C@@H]1C[C@H]1/C=C/B(O)O | 18.5 |
| CP(C)C1=CCC[C@@H]1B(O)O | 0.0 |

C11H11NO2 (±0.2 kcal/mol)

| isomer | ΔH relative to the lowest isomer listed (kcal/mol) |
| --- | --- |
| O=[N+]([O-])/C(=C\c1ccccc1)C1CC1 | 3.0 |
| O=[N+]([O-])/C(=C/c1ccccc1)C1CC1 | 0.0 |

C9H11F2NO (±0.6 kcal/mol)

| isomer | ΔH relative to the lowest isomer listed (kcal/mol) |
| --- | --- |
| N[C@@H](COc1ccccc1)C(F)F | 12.6 |
| N[C@@](O)(CCF)c1ccc(F)cc1 | 5.8 |
| N[C@@](O)(CF)Cc1ccc(F)cc1 | 4.6 |
| Nc1ccc([C@@H](O)CC(F)F)cc1 | 0.0 |

C10H10O (±0.2 kcal/mol)

| isomer | ΔH relative to the lowest isomer listed (kcal/mol) |
| --- | --- |
| CC#C[C@H]1C=C[C@H](C=O)C=C1 | 0.0 |
| CC#C[C@H]1C=C[C@@H](C=O)C=C1 | 0.0 |

C6H11ClOS (±0.4 kcal/mol)

| isomer | ΔH relative to the lowest isomer listed (kcal/mol) |
| --- | --- |
| C[S@@](=O)[C@@H](Cl)CC1CC1 | 37.2 |
| C[S@@](=O)C[C@@H](Cl)C1CC1 | 35.5 |
| C=CCC[C@@H](Cl)[S@](C)=O | 31.2 |
| CS[C@@H](Cl)CC[C@@H]1CO1 | 30.2 |
| CC(=O)CCSCCCl | 2.3 |
| CS[C@@H](Cl)CCC(C)=O | 0.0 |

C4H8O3S (±0.4 kcal/mol)

| isomer | ΔH relative to the lowest isomer listed (kcal/mol) |
| --- | --- |
| COOC(=O)CSC | 63.2 |
| CSCCC(=O)OO | 52.2 |
| C[S@@](=O)COCC=O | 42.6 |
| COCC(=O)[S@@](C)=O | 41.6 |
| C[S@@](=O)/C=C/C(O)O | 33.5 |
| CO/C=C/S(C)(=O)=O | 32.3 |
| CS(=O)(=O)[C@@H]1C[C@@H]1O | 30.9 |
| CS(=O)(=O)/C=C/CO | 28.2 |
| CC(=O)[C@@H](O)[S@](C)=O | 20.4 |
| CS(=O)(=O)CCC=O | 13.7 |
| O=C(CS)CC(O)O | 1.5 |
| CC(=O)OCSCO | 0.0 |

C8H14F2O (±0.2 kcal/mol)

| isomer | ΔH relative to the lowest isomer listed (kcal/mol) |
| --- | --- |
| CC(C)(C)C/C(O)=C\C(F)F | 0.7 |
| CC(C)(C)C/C(O)=C/C(F)F | 0.0 |

C10H12FNO (±0.6 kcal/mol)

| isomer | ΔH relative to the lowest isomer listed (kcal/mol) |
| --- | --- |
| CN(/C=C/F)COc1ccccc1 | 20.6 |
| CN(/C=C/c1ccc(F)cc1)CO | 6.3 |
| NC/C=C\[C@@H](O)c1ccc(F)cc1 | 5.2 |
| NC[C@@H](O)/C=C/c1ccc(F)cc1 | 0.0 |